## Bond strengths of C=NOC(=O)CC(N)=O (calculated, gas phase, 298.15 K, ±0.02 eV)

| bond | radicals formed | bond dissociation enthalpy (eV) |
| --- | --- | --- |
| N-H | C=NOC(=O)CC([NH])=O + [H] (hydrogen atom) | 4.967 |
| C-H | [CH]=NOC(=O)CC(N)=O + [H] (hydrogen atom) | 4.553 |
| C-N | C=NOC(=O)C[C]=O + [NH2] (amino radical) | 4.404 |
| C-H | C=NOC(=O)[CH]C(N)=O + [H] (hydrogen atom) | 4.033 |
| C-C | C=NO[C]=O + [CH2]C(N)=O | 3.839 |
| C-C | [CH2]C(=O)ON=C + N[C]=O | 3.650 |
| C-O | C=N[O] + NC(=O)C[C]=O | 3.169 |
| N-O | C=[N] + NC(=O)CC([O])=O | 2.245 |